Calculated positions (Å), relaxed molecules. Atoms in no particular order

C1: at (-0.624, 0.548, -1.060)
H2: at (0.210, 0.722, -1.742)
H3: at (-1.669, -0.869, -2.274)
H4: at (-1.369, 1.325, -1.245)
H5: at (0.780, 2.167, 2.693)
C6: at (1.558, 1.515, 2.309)
H7: at (-0.659, -2.922, -1.291)
S8: at (1.455, 1.426, 0.516)
H9: at (0.214, -1.951, -0.112)
H10: at (-2.046, -0.970, -0.562)
H11: at (0.613, -1.825, -1.823)
O12: at (-0.836, 0.440, 1.329)
H13: at (2.538, 1.918, 2.548)
C14: at (-0.164, 0.733, 0.369)
C15: at (-0.207, -1.947, -1.117)
H16: at (1.444, 0.523, 2.734)
C17: at (-1.233, -0.833, -1.275)

Bonds of each atom but hydrogen, with their lengths:
C1: H2 1.091, H4 1.092, C14 1.513, C17 1.525
C6: H5 1.085, S8 1.798, H13 1.086, H16 1.085
S8: C6 1.798, C14 1.767
O12: C14 1.208
C14: C1 1.513, S8 1.767, O12 1.208
C15: H7 1.089, H9 1.090, H11 1.089, C17 1.523
C17: C1 1.525, H3 1.091, H10 1.090, C15 1.523

Double bond: O12=C14

SMILES: CCCC(=O)SC

Atoms in the order of the SMILES: C15, C17, C1, C14, O12, S8, C6

---

H1: at (1.146, -0.923, 2.743)
H2: at (-0.288, -1.802, 0.944)
H3: at (-0.984, 1.816, -0.382)
C4: at (1.337, 0.603, -0.784)
C5: at (0.444, -0.440, -0.541)
C6: at (-1.959, -0.431, -1.635)
N7: at (-1.972, 1.779, -0.603)
H8: at (-2.437, 2.371, 0.071)
H9: at (-0.524, -3.166, -1.583)
H10: at (-2.179, -0.073, 0.467)
H11: at (0.011, -0.722, -2.609)
C12: at (-2.304, -1.926, -1.562)
C13: at (0.391, -0.985, 0.740)
H14: at (1.395, 1.034, -1.776)
C15: at (2.144, 1.099, 0.231)
C16: at (-0.461, -0.908, -1.643)
H17: at (3.927, 0.519, 2.629)
C18: at (1.204, -0.489, 1.753)
H19: at (-3.544, 0.416, -0.525)
O20: at (-3.315, -2.576, -1.544)
C21: at (2.988, 1.074, 2.607)
H22: at (-2.255, 0.023, -2.580)
H23: at (2.520, 0.969, 3.584)
H24: at (3.230, 2.125, 2.453)
C25: at (2.091, 0.562, 1.517)
N26: at (-0.979, -2.270, -1.518)
C27: at (-2.455, 0.405, -0.478)
H28: at (2.827, 1.913, 0.023)

Bonds of each atom but hydrogen, with their lengths:
C4: C5 1.394, H14 1.083, C15 1.388
C5: C4 1.394, C13 1.393, C16 1.501
C6: C12 1.536, C16 1.572, H22 1.089, C27 1.511
N7: H3 1.013, H8 1.010, C27 1.462
C12: C6 1.536, O20 1.202, N26 1.370
C13: H2 1.082, C5 1.393, C18 1.390
C15: C4 1.388, C25 1.395, H28 1.083
C16: C5 1.501, C6 1.572, H11 1.091, N26 1.463
C18: H1 1.083, C13 1.390, C25 1.395
O20: C12 1.202
C21: H17 1.091, H23 1.088, H24 1.089, C25 1.502
C25: C15 1.395, C18 1.395, C21 1.502
N26: H9 1.007, C12 1.370, C16 1.463
C27: C6 1.511, N7 1.462, H10 1.094, H19 1.090

Double bond: C12=O20
Aromatic bonds: C4:C5, C4:C15, C5:C13, C13:C18, C15:C25, C18:C25

SMILES: Cc1ccc([C@H]2NC(=O)[C@H]2CN)cc1

Atoms in the order of the SMILES: C21, C25, C18, C13, C5, C16, N26, C12, O20, C6, C27, N7, C4, C15

---

C1: at (0.839, 2.108, 1.461)
H2: at (-3.024, -1.061, 2.408)
H3: at (2.953, 1.608, -3.345)
O4: at (0.429, 0.847, 1.606)
H5: at (0.722, -2.820, -2.212)
C6: at (-0.291, -2.001, -0.552)
C7: at (-0.994, 0.660, 1.621)
F8: at (0.371, 2.913, 2.425)
H9: at (3.634, 1.214, -1.765)
C10: at (1.107, -0.740, -2.141)
C11: at (2.707, 1.384, -2.308)
H12: at (2.215, 2.254, -1.876)
H13: at (-1.371, 0.853, 2.624)
O14: at (-0.209, -2.989, 0.129)
C15: at (-1.254, -0.769, 1.222)
O16: at (-0.861, -0.853, -0.157)
C17: at (0.218, -1.886, -1.973)
H18: at (-1.466, 1.337, 0.910)
H19: at (-0.618, -1.438, 1.801)
F20: at (0.451, 2.649, 0.299)
C21: at (1.836, 0.216, -2.223)
F22: at (2.158, 2.127, 1.504)
H23: at (-2.852, -2.179, 1.052)
H24: at (-3.337, -0.503, 0.754)
C25: at (-2.710, -1.149, 1.369)
H26: at (-0.646, -1.788, -2.632)

Bonds of each atom but hydrogen, with their lengths:
C1: O4 1.334, F8 1.340, F20 1.339, F22 1.320
O4: C1 1.334, C7 1.435
C6: O14 1.203, O16 1.341, C17 1.514
C7: O4 1.435, H13 1.089, C15 1.506, H18 1.089
F8: C1 1.340
C10: C17 1.460, C21 1.205
C11: H3 1.089, H9 1.088, H12 1.089, C21 1.459
O14: C6 1.203
C15: C7 1.506, O16 1.436, H19 1.090, C25 1.512
O16: C6 1.341, C15 1.436
C17: H5 1.088, C6 1.514, C10 1.460, H26 1.091
F20: C1 1.339
C21: C10 1.205, C11 1.459
F22: C1 1.320
C25: H2 1.089, C15 1.512, H23 1.087, H24 1.090

Double bond: C6=O14
Triple bond: C10#C21

SMILES: CC#CCC(=O)O[C@H](C)COC(F)(F)F

Atoms in the order of the SMILES: C11, C21, C10, C17, C6, O14, O16, C15, C25, C7, O4, C1, F8, F20, F22